## Conformers, calculated (gas phase, atoms numbered as in the SMILES, hydrogens last, ±0.1 kcal/mol)

### CCONC[C@H](c1ccccc1)N1C[C@@H](CO)[C@@]1(NN)NC(C)=O

conformer: shape, relative energy (kcal/mol)
- 1: C1-C2-O3-N4 75°; C2-O3-N4-C5 -126°; O3-N4-C5-C6 -153°; N4-C5-C6-C7 74°; C5-C6-C7-C8 -94°; hydrogen bond N20-H···O24 2.16 Å, 0.00
- 2: C1-C2-O3-N4 -178°; C2-O3-N4-C5 119°; O3-N4-C5-C6 168°; N4-C5-C6-C7 70°; C5-C6-C7-C8 -64°; hydrogen bond N20-H···O24 1.97 Å, 1.97
- 3: C1-C2-O3-N4 -71°; C2-O3-N4-C5 -129°; O3-N4-C5-C6 79°; N4-C5-C6-C7 -165°; C5-C6-C7-C8 -54°; hydrogen bond N19-H···O24 2.13 Å, 3.07
- 4: C1-C2-O3-N4 72°; C2-O3-N4-C5 111°; O3-N4-C5-C6 -170°; N4-C5-C6-C7 74°; C5-C6-C7-C8 -74°; hydrogen bond N20-H···N13 2.22 Å, 4.81
- 5: C1-C2-O3-N4 179°; C2-O3-N4-C5 -123°; O3-N4-C5-C6 -58°; N4-C5-C6-C7 -57°; C5-C6-C7-C8 -34°; hydrogen bond N20-H···O24 1.97 Å, 8.29

### CCONCOc1cc(OC)c(N(N)CCN)c(Cl)c1COC

- 1: C1-C2-O3-N4 176°; C2-O3-N4-C5 -114°; O3-N4-C5-O6 74°; N4-C5-O6-C7 65°; C5-O6-C7-C8 13°, 0.00
- 2: C1-C2-O3-N4 176°; C2-O3-N4-C5 -130°; O3-N4-C5-O6 77°; N4-C5-O6-C7 45°; C5-O6-C7-C8 -140°, 1.91
- 3: C1-C2-O3-N4 -71°; C2-O3-N4-C5 -118°; O3-N4-C5-O6 91°; N4-C5-O6-C7 -101°; C5-O6-C7-C8 19°, 2.55
- 4: C1-C2-O3-N4 72°; C2-O3-N4-C5 123°; O3-N4-C5-O6 64°; N4-C5-O6-C7 -166°; C5-O6-C7-C8 -84°, 3.05
- 5: C1-C2-O3-N4 68°; C2-O3-N4-C5 -124°; O3-N4-C5-O6 -165°; N4-C5-O6-C7 -160°; C5-O6-C7-C8 -91°, 4.86

### CCONc1ccc(C)c2cnc(C)cc12

- 1: C1-C2-O3-N4 178°; C2-O3-N4-C5 -110°; O3-N4-C5-C6 14°, 0.00
- 2: C1-C2-O3-N4 70°; C2-O3-N4-C5 -123°; O3-N4-C5-C6 15°, 0.02
- 3: C1-C2-O3-N4 -70°; C2-O3-N4-C5 -112°; O3-N4-C5-C6 14°, 0.23
- 4: C1-C2-O3-N4 -178°; C2-O3-N4-C5 109°; O3-N4-C5-C6 -14°, 0.84
- 5: C1-C2-O3-N4 70°; C2-O3-N4-C5 -125°; O3-N4-C5-C6 16°, 0.86

### CCOc1[nH]c([C@H](C)O)nc1[Si](C)(C)C

- 1: C1-C2-O3-C4 -175°; C2-O3-C4-N5 -91°; N5-C6-C7-C8 -55°; C6-C7-O9-H26 -6°; N10-C11-Si12-C13 177°; hydrogen bond O9-H···N10 2.04 Å, 0.00
- 2: C1-C2-O3-C4 -177°; C2-O3-C4-N5 -101°; N5-C6-C7-C8 -55°; C6-C7-O9-H26 -3°; N10-C11-Si12-C13 -40°; hydrogen bond O9-H···N10 2.04 Å, 0.12
- 3: C1-C2-O3-C4 176°; C2-O3-C4-N5 87°; N5-C6-C7-C8 155°; C6-C7-O9-H26 76°; N10-C11-Si12-C13 -176°, 0.22
- 4: C1-C2-O3-C4 -67°; C2-O3-C4-N5 108°; N5-C6-C7-C8 155°; C6-C7-O9-H26 75°; N10-C11-Si12-C13 32°, 0.64

### CCOc1[nH]c([C@H](C)c2ccccc2)c2cncnc12

- 1: C1-C2-O3-C4 72°; C2-O3-C4-N5 -165°; N5-C6-C7-C8 171°; C6-C7-C9-C10 -126°, 0.00
- 2: C1-C2-O3-C4 71°; C2-O3-C4-N5 -164°; N5-C6-C7-C8 176°; C6-C7-C9-C10 49°, 0.01
- 3: C1-C2-O3-C4 72°; C2-O3-C4-N5 -168°; N5-C6-C7-C8 91°; C6-C7-C9-C10 -72°, 0.10
- 4: C1-C2-O3-C4 -180°; C2-O3-C4-N5 -175°; N5-C6-C7-C8 176°; C6-C7-C9-C10 -135°, 0.22
- 5: C1-C2-O3-C4 -75°; C2-O3-C4-N5 170°; N5-C6-C7-C8 -26°; C6-C7-C9-C10 56°, 0.49

### CCOc1[nH]c(F)nc1[C@](CNC)(CC(N)=O)C(Cl)(Cl)N(C)C

- 1: C1-C2-O3-C4 179°; C2-O3-C4-N5 -71°; N8-C9-C10-C11 -14°; C9-C10-C11-N12 -67°; C10-C11-N12-C13 177°; hydrogen bond N16-H···N12 2.04 Å, 0.00
- 2: C1-C2-O3-C4 -83°; C2-O3-C4-N5 83°; N8-C9-C10-C11 -36°; C9-C10-C11-N12 -71°; C10-C11-N12-C13 154°; hydrogen bond N12-H···O17 2.16 Å, 2.65
- 3: C1-C2-O3-C4 -158°; C2-O3-C4-N5 -65°; N8-C9-C10-C11 -36°; C9-C10-C11-N12 -45°; C10-C11-N12-C13 -156°; hydrogen bond N12-H···N8 2.24 Å, 3.16
- 4: C1-C2-O3-C4 43°; C2-O3-C4-N5 -95°; N8-C9-C10-C11 132°; C9-C10-C11-N12 -146°; C10-C11-N12-C13 -152°; hydrogen bond N12-H···O17 2.16 Å, 3.73
- 5: C1-C2-O3-C4 -164°; C2-O3-C4-N5 -64°; N8-C9-C10-C11 -23°; C9-C10-C11-N12 -160°; C10-C11-N12-C13 -175°; hydrogen bond N16-H···N12 2.07 Å, 6.48